Bond strengths of FCCCCF (calculated, gas phase, 298.15 K, machine-learned potential, ±1.8 kJ/mol)

bond: radicals formed | bond dissociation enthalpy (kJ/mol)
C-C: [CH2]CF + [CH2]CF | 383
C-C: [CH2]F + [CH2]CCF | 387
C-H: F[CH]CCCF + [H] (hydrogen atom) | 417
C-H: FC[CH]CCF + [H] (hydrogen atom) | 421
C-F: [F] (fluorine atom) + [CH2]CCCF | 475